# Heats of reaction, computed (isolated molecules, 298.15 K, from a machine-learned potential, ±3 kJ/mol)

| reaction | ΔH (kJ/mol) | ΔG (kJ/mol) |
| --- | --- | --- |
| CC(=O)Nc1cocc1C(=O)O + chlorine, ClCl → O=C(CCl)Nc1cocc1C(=O)O + hydrogen chloride, Cl | -108.1 | -103.4 |
| CC(=O)Nc1cocc1C(=O)O + chlorine, ClCl → CC(=O)Nc1coc(Cl)c1C(=O)O + hydrogen chloride, Cl | -105.0 | -102.7 |
| CC(=O)Nc1cocc1C(=O)O + nitric acid, O[N+](=O)[O-] → CC(=O)Nc1coc([N+](=O)[O-])c1C(=O)O + water, O | -91.2 | -82.5 |
| CC(=O)Nc1cocc1C(=O)O + methane, C → ethane, CC + O=CNc1cocc1C(=O)O | 38.3 | 37.8 |
| CC(=O)Nc1cocc1C(=O)O + water, O → acetic acid, CC(=O)O + Nc1cocc1C(=O)O | 25.3 | 18.8 |
| CC(=O)Nc1cocc1C(=O)O + methanol, CO → COC(=O)c1cocc1NC(C)=O + water, O | -21.0 | -16.0 |
| CC(=O)Nc1cocc1C(=O)O + methylamine, CN → CNC(=O)c1cocc1NC(C)=O + water, O | -27.1 | -25.6 |
| CC(=O)Nc1cocc1C(=O)O + nitric acid, O[N+](=O)[O-] → CC(=O)Nc1c(C(=O)O)coc1[N+](=O)[O-] + water, O | -76.4 | -68.0 |
| O=CCNC(=O)c1cccc(C=O)c1 + hydroxylamine, NO → O=CCNC(=O)c1cccc(C=NO)c1 + water, O | -52.4 | -47.5 |
| O=CCNC(=O)c1cccc(C=O)c1 + water, O → O=CCNC(=O)c1cccc(C(O)O)c1 | -16.0 | 31.5 |
| O=CCNC(=O)c1cccc(C=O)c1 + hydrogen peroxide, OO → O=Cc1cccc(C(=O)NCC(=O)O)c1 + water, O | -367.5 | -362.2 |
| O=CCNC(=O)c1cccc(C=O)c1 + hydrogen peroxide, OO → O=CCNC(=O)c1cccc(C(=O)O)c1 + water, O | -365.0 | -359.1 |
| O=CCNC(=O)c1cccc(C=O)c1 + hydrogen cyanide, C#N → N#CC(O)CNC(=O)c1cccc(C=O)c1 | -64.5 | -13.6 |
| O=CCNC(=O)c1cccc(C=O)c1 + hydrogen, [H][H] → O=Cc1cccc(C(=O)NCCO)c1 | -76.5 | -38.2 |
| O=CCNC(=O)c1cccc(C=O)c1 + hydrogen, [H][H] → O=CCNC(=O)c1cccc(CO)c1 | -59.1 | -24.4 |
| O=CCNC(=O)c1cccc(C=O)c1 + chlorine, ClCl → O=CCNC(=O)c1cccc(C=O)c1Cl + hydrogen chloride, Cl | -99.5 | -96.8 |